**Bonds broken and formed (computed, isolated molecules, 298.15 K, bond dissociation enthalpies in kcal/mol, ±0.5 kcal/mol)**

CC(CS)C(=O)O + CCl → CCS + CC(Cl)C(=O)O; broken C-C in CC(CS)C(=O)O 75.8, C-Cl in CCl 83.6; formed C-C in CCS 83.7, C-Cl in CC(Cl)C(=O)O 74.0; ΔH 159.4 - 157.7 = 1.7 kcal/mol

N#CCC(=O)Oc1ccccc1 + OO → N#CO + O=C(CO)Oc1ccccc1; broken C-C in N#CCC(=O)Oc1ccccc1 112.5, O-O in OO 50.1; formed C-O in N#CO 117.6, C-O in O=C(CO)Oc1ccccc1 90.7; ΔH 162.6 - 208.3 = -45.7 kcal/mol